Calculated positions (Å), relaxed molecules. Atoms in the order of the SMILES, hydrogens last

CC(=O)NCSC(=O)CCl

C1: at (-2.002, -1.429, -1.906)
C2: at (-0.542, -1.434, -1.538)
O3: at (0.120, -2.454, -1.494)
N4: at (0.005, -0.209, -1.272)
C5: at (1.338, -0.112, -0.778)
S6: at (1.472, -0.305, 1.033)
C7: at (0.692, 1.219, 1.469)
O8: at (0.183, 1.962, 0.669)
C9: at (0.772, 1.491, 2.959)
Cl10: at (-0.480, 2.607, 3.504)
H11: at (-2.420, -0.427, -1.968)
H12: at (-2.119, -1.931, -2.863)
H13: at (-2.548, -2.002, -1.159)
H14: at (-0.594, 0.584, -1.123)
H15: at (1.761, 0.856, -1.029)
H16: at (1.933, -0.918, -1.195)
H17: at (1.743, 1.936, 3.170)
H18: at (0.683, 0.562, 3.517)

C=CCC[C@H](C=C)c1ccc(C)cc1

C1: at (-2.708, 0.985, -1.819)
C2: at (-1.605, 1.628, -2.199)
C3: at (-0.256, 0.992, -2.340)
C4: at (0.787, 1.620, -1.414)
C5: at (0.467, 1.437, 0.077)
C6: at (1.514, 2.110, 0.919)
C7: at (1.289, 3.170, 1.694)
C8: at (0.334, -0.023, 0.450)
C9: at (1.378, -0.927, 0.230)
C10: at (1.248, -2.263, 0.577)
C11: at (0.073, -2.748, 1.156)
C12: at (-0.060, -4.201, 1.518)
C13: at (-0.963, -1.848, 1.377)
C14: at (-0.835, -0.505, 1.029)
H15: at (-3.657, 1.495, -1.734)
H16: at (-2.684, -0.072, -1.585)
H17: at (-1.662, 2.690, -2.418)
H18: at (0.088, 1.103, -3.371)
H19: at (-0.335, -0.077, -2.139)
H20: at (1.768, 1.190, -1.629)
H21: at (0.864, 2.691, -1.617)
H22: at (-0.491, 1.920, 0.280)
H23: at (2.513, 1.688, 0.869)
H24: at (2.079, 3.621, 2.276)
H25: at (0.302, 3.609, 1.767)
H26: at (2.302, -0.585, -0.218)
H27: at (2.072, -2.944, 0.397)
H28: at (-0.999, -4.390, 2.034)
H29: at (0.753, -4.517, 2.170)
H30: at (-0.032, -4.831, 0.629)
H31: at (-1.885, -2.197, 1.826)
H32: at (-1.656, 0.177, 1.207)

O=C(O)N(c1ccccc1)c1ccco1

O1: at (0.560, -0.745, -2.913)
C2: at (0.716, -1.221, -1.818)
O3: at (1.267, -2.434, -1.609)
N4: at (0.372, -0.618, -0.631)
C5: at (-0.297, 0.650, -0.619)
C6: at (-1.324, 0.928, -1.516)
C7: at (-1.967, 2.158, -1.455)
C8: at (-1.601, 3.103, -0.501)
C9: at (-0.581, 2.811, 0.396)
C10: at (0.074, 1.588, 0.338)
C11: at (0.624, -1.234, 0.595)
C12: at (1.745, -1.381, 1.342)
C13: at (1.339, -2.086, 2.520)
C14: at (0.006, -2.296, 2.392)
O15: at (-0.452, -1.786, 1.219)
H16: at (1.468, -2.766, -2.490)
H17: at (-1.606, 0.198, -2.257)
H18: at (-2.762, 2.374, -2.153)
H19: at (-2.109, 4.055, -0.458)
H20: at (-0.288, 3.537, 1.141)
H21: at (0.867, 1.356, 1.034)
H22: at (2.728, -1.040, 1.076)
H23: at (1.954, -2.388, 3.348)
H24: at (-0.729, -2.766, 3.016)